Computed geometry (gas phase, Å, at the energy minimum)

20
C9H9FS
F -1.4807 2.4374 -3.0968
C -0.6539 0.7458 -0.0191
C 1.4689 -0.1910 2.1575
S 0.5481 0.1977 3.6854
C -0.1845 -0.6972 -1.8788
H 2.4984 -0.3017 2.4965
H -1.4687 2.6804 -0.5288
H -0.7100 0.9300 1.0443
C 0.9970 -1.4533 1.5238
C -1.0588 1.4849 -2.2499
C -1.0944 1.7346 -0.8910
C -0.1751 -0.4791 -0.4965
H 0.1617 -1.6465 -2.2649
H 0.0819 -2.5622 0.0323
C -0.6169 0.2800 -2.7649
H -0.6184 0.1187 -3.8323
C 0.3013 -1.5597 0.3825
H 1.2518 -2.3655 2.0487
H 1.4257 0.6515 1.4736
H -0.6733 -0.0048 3.1787
SMILES: Fc1ccc(/C=C\CS)cc1

18
C6H7NO3S
H -2.6975 -0.9235 -2.2718
O -0.7929 -1.0487 -1.7020
C 1.2884 -0.7315 0.7117
H 3.5166 0.9286 2.6182
H 0.9020 -1.6384 0.2737
S 1.6565 1.7486 1.2669
C 2.4111 -0.6714 1.5898
C -1.2377 -0.1863 -0.6671
C 2.7252 0.5965 1.9695
H -0.7677 1.7066 -0.1430
N -0.2960 0.8446 -0.3814
O -2.9531 1.4912 -0.5461
H -0.2333 -0.5136 -2.2755
H -1.4207 -0.8416 0.1927
C -2.5686 0.4730 -1.0492
H 2.9604 -1.5400 1.9178
C 0.7741 0.5089 0.4562
O -3.2668 -0.2029 -1.9604
SMILES: O=C(O)[C@@H](O)Nc1cccs1